Reaction energies (computed, isolated molecules, 298.15 K, machine-learned potential, ±3 kJ/mol):

reaction: heat of reaction (kJ/mol)
- O=C(O)C(Cl)c1cc(=O)[nH]c(=O)[nH]1 + hydrogen chloride, Cl ⇌ O=C(O)Cc1cc(=O)[nH]c(=O)[nH]1 + chlorine, ClCl: 93.7
- COC(=O)Cc1cc(=O)[nH]c(=O)[nH]1 + water, O ⇌ O=C(O)Cc1cc(=O)[nH]c(=O)[nH]1 + methanol, CO: 24.5
- CNC(=O)Cc1cc(=O)[nH]c(=O)[nH]1 + water, O ⇌ O=C(O)Cc1cc(=O)[nH]c(=O)[nH]1 + methylamine, CN: 38.8
- CCc1cc(=O)[nH]c(=O)[nH]1 + formic acid, O=CO ⇌ O=C(O)Cc1cc(=O)[nH]c(=O)[nH]1 + methane, C: -32.4
- N#CC(O)c1cc(=O)[nH]c(=O)[nH]1 ⇌ O=Cc1cc(=O)[nH]c(=O)[nH]1 + hydrogen cyanide, C#N: 33.4
- O=C(O)c1cc(=O)[nH]c(=O)[nH]1 + water, O ⇌ O=Cc1cc(=O)[nH]c(=O)[nH]1 + hydrogen peroxide, OO: 358.9
- COC(O)c1cc(=O)[nH]c(=O)[nH]1 ⇌ O=Cc1cc(=O)[nH]c(=O)[nH]1 + methanol, CO: 41.0
- O=Cc1[nH]c(=O)[nH]c(=O)c1[N+](=O)[O-] + water, O ⇌ O=Cc1cc(=O)[nH]c(=O)[nH]1 + nitric acid, O[N+](=O)[O-]: 71.4
- O=c1cc(-c2ccc(C(F)(F)F)c(Cl)c2)[nH]c(=O)[nH]1 + hydrogen chloride, Cl ⇌ O=c1cc(-c2ccc(C(F)(F)F)cc2)[nH]c(=O)[nH]1 + chlorine, ClCl: 106.0
- Cc1ccc(-c2cc(=O)[nH]c(=O)[nH]2)cc1 + fluoroform, FC(F)F ⇌ O=c1cc(-c2ccc(C(F)(F)F)cc2)[nH]c(=O)[nH]1 + methane, C: -14.2
- O=c1cc(-c2ccc(C(F)(F)F)c([N+](=O)[O-])c2)[nH]c(=O)[nH]1 + water, O ⇌ O=c1cc(-c2ccc(C(F)(F)F)cc2)[nH]c(=O)[nH]1 + nitric acid, O[N+](=O)[O-]: 84.2
- O=c1[nH]c(-c2ccc(C(F)(F)F)cc2)c(Cl)c(=O)[nH]1 + hydrogen chloride, Cl ⇌ O=c1cc(-c2ccc(C(F)(F)F)cc2)[nH]c(=O)[nH]1 + chlorine, ClCl: 97.5
- O=c1cc(-c2ccc(Cl)c([N+](=O)[O-])c2)[nH]c(=O)[nH]1 + water, O ⇌ O=c1cc(-c2ccc(Cl)cc2)[nH]c(=O)[nH]1 + nitric acid, O[N+](=O)[O-]: 89.4
- O=c1[nH]c(-c2ccc(Cl)cc2)c([N+](=O)[O-])c(=O)[nH]1 + water, O ⇌ O=c1cc(-c2ccc(Cl)cc2)[nH]c(=O)[nH]1 + nitric acid, O[N+](=O)[O-]: 80.8
- O=c1cc(-c2ccc(Cl)c(Cl)c2)[nH]c(=O)[nH]1 + hydrogen chloride, Cl ⇌ O=c1cc(-c2ccc(Cl)cc2)[nH]c(=O)[nH]1 + chlorine, ClCl: 110.6
- O=c1cc(-c2ccc(Cl)cc2Cl)[nH]c(=O)[nH]1 + hydrogen chloride, Cl ⇌ O=c1cc(-c2ccc(Cl)cc2)[nH]c(=O)[nH]1 + chlorine, ClCl: 105.9
- O=c1cc(-c2cc([N+](=O)[O-])cs2)[nH]c(=O)[nH]1 + water, O ⇌ O=c1cc(-c2cccs2)[nH]c(=O)[nH]1 + nitric acid, O[N+](=O)[O-]: 111.3
- O=c1cc(-c2cc(Cl)cs2)[nH]c(=O)[nH]1 + hydrogen chloride, Cl ⇌ O=c1cc(-c2cccs2)[nH]c(=O)[nH]1 + chlorine, ClCl: 111.0
- O=c1[nH]c(-c2cccs2)c(Cl)c(=O)[nH]1 + hydrogen chloride, Cl ⇌ O=c1cc(-c2cccs2)[nH]c(=O)[nH]1 + chlorine, ClCl: 98.2
- O=c1[nH]c(-c2cccs2)c([N+](=O)[O-])c(=O)[nH]1 + water, O ⇌ O=c1cc(-c2cccs2)[nH]c(=O)[nH]1 + nitric acid, O[N+](=O)[O-]: 81.1
- O=c1[nH]c(B(O)O)c(Cl)c(=O)[nH]1 + hydrogen chloride, Cl ⇌ O=c1cc(B(O)O)[nH]c(=O)[nH]1 + chlorine, ClCl: 112.6
- O=c1[nH]c(B(O)O)c([N+](=O)[O-])c(=O)[nH]1 + water, O ⇌ O=c1cc(B(O)O)[nH]c(=O)[nH]1 + nitric acid, O[N+](=O)[O-]: 96.9